# Conformers of N/C=C/OCS (calculated, gas phase, atoms numbered as in the SMILES, hydrogens last, machine-learned potential, ±0.4 kJ/mol)

conformer,shape,energy above the lowest (kJ/mol)
1,H7-N1-C2-C3 141°; C2-C3-O4-C5 -129°; C3-O4-C5-S6 -69°; O4-C5-S6-H13 -69°,0.0
2,H7-N1-C2-C3 -144°; C2-C3-O4-C5 120°; C3-O4-C5-S6 -75°; O4-C5-S6-H13 75°,0.2
3,H7-N1-C2-C3 -132°; C2-C3-O4-C5 0°; C3-O4-C5-S6 -75°; O4-C5-S6-H13 -73°,0.9
4,H7-N1-C2-C3 -8°; C2-C3-O4-C5 -7°; C3-O4-C5-S6 -78°; O4-C5-S6-H13 75°,2.8
5,H7-N1-C2-C3 -132°; C2-C3-O4-C5 0°; C3-O4-C5-S6 -179°; O4-C5-S6-H13 -73°,5.4